Conformers of C=C(/C=N\O)[C@@H]1S[C@@](Br)(C#N)[C@@]1(F)S(C)(=O)=O, calculated (gas phase, atoms numbered as in the SMILES, hydrogens last, ±0.004 eV):

conformer: shape | ΔE (eV)
1: C1-C2-C3-N4 141°; C3-N4-O5-H21 178°; C1-C2-C6-S7 153°; C8-C12-S14-C15 -74° | 0.000
2: C1-C2-C3-N4 -129°; C3-N4-O5-H21 -178°; C1-C2-C6-S7 26°; C8-C12-S14-C15 -60° | 0.073
3: C1-C2-C3-N4 178°; C3-N4-O5-H21 178°; C1-C2-C6-S7 29°; C8-C12-S14-C15 -168° | 0.101